# Reaction thermochemistry (calculated, isolated molecules, 298.15 K, machine-learned potential, ±3 kJ/mol)

{"reaction": "O=[N+]([O-])c1ccc(S)c(CO)n1 + O → OCc1ncccc1S + O[N+](=O)[O-]", "type": "reverse of the nitration of the aromatic ring with nitric acid", "reaction_enthalpy_kj_per_mol": 115}
{"reaction": "OC(Cl)c1ncccc1S + Cl → OCc1ncccc1S + ClCl", "type": "reverse of the chlorination of a saturated carbon", "reaction_enthalpy_kj_per_mol": 143}
{"reaction": "OCc1nccc(Cl)c1S + Cl → OCc1ncccc1S + ClCl", "type": "reverse of the chlorination of the aromatic ring", "reaction_enthalpy_kj_per_mol": 122}
{"reaction": "O=Cc1ncccc1S + [H][H] → OCc1ncccc1S", "type": "reverse of the loss of hydrogen from the alcohol", "reaction_enthalpy_kj_per_mol": -71}
{"reaction": "CO + Cc1ncccc1S → OCc1ncccc1S + C", "type": "reverse of the exchange of groups with methane", "reaction_enthalpy_kj_per_mol": -29}
{"reaction": "OCc1ncc(Cl)cc1S + Cl → OCc1ncccc1S + ClCl", "type": "reverse of the chlorination of the aromatic ring", "reaction_enthalpy_kj_per_mol": 116}
{"reaction": "O=[N+]([O-])c1ccnc(CO)c1S + O → OCc1ncccc1S + O[N+](=O)[O-]", "type": "reverse of the nitration of the aromatic ring with nitric acid", "reaction_enthalpy_kj_per_mol": 104}
{"reaction": "O=[N+]([O-])c1ccc(O)c(O)n1 + O → Oc1cccnc1O + O[N+](=O)[O-]", "type": "reverse of the nitration of the aromatic ring with nitric acid", "reaction_enthalpy_kj_per_mol": 121}
{"reaction": "O=[N+]([O-])c1cnc(O)c(O)c1 + O → Oc1cccnc1O + O[N+](=O)[O-]", "type": "reverse of the nitration of the aromatic ring with nitric acid", "reaction_enthalpy_kj_per_mol": 119}
{"reaction": "Oc1nccc(Cl)c1O + Cl → Oc1cccnc1O + ClCl", "type": "reverse of the chlorination of the aromatic ring", "reaction_enthalpy_kj_per_mol": 115}
{"reaction": "Oc1cc(Cl)cnc1O + Cl → Oc1cccnc1O + ClCl", "type": "reverse of the chlorination of the aromatic ring", "reaction_enthalpy_kj_per_mol": 116}
{"reaction": "O=[N+]([O-])c1ccnc(S)c1O + O → Oc1cccnc1S + O[N+](=O)[O-]", "type": "reverse of the nitration of the aromatic ring with nitric acid", "reaction_enthalpy_kj_per_mol": 127}
{"reaction": "Oc1cc(Cl)cnc1S + Cl → Oc1cccnc1S + ClCl", "type": "reverse of the chlorination of the aromatic ring", "reaction_enthalpy_kj_per_mol": 117}
{"reaction": "Oc1ccc(Cl)nc1S + Cl → Oc1cccnc1S + ClCl", "type": "reverse of the chlorination of the aromatic ring", "reaction_enthalpy_kj_per_mol": 124}
{"reaction": "Oc1ncccc1Cl + Br → Oc1ncccc1Br + Cl", "type": "reverse of the exchange of bromine for chlorine", "reaction_enthalpy_kj_per_mol": -6}
{"reaction": "Oc1nccc(Cl)c1Br + Cl → Oc1ncccc1Br + ClCl", "type": "reverse of the chlorination of the aromatic ring", "reaction_enthalpy_kj_per_mol": 114}
{"reaction": "Oc1nc(Cl)ccc1Br + Cl → Oc1ncccc1Br + ClCl", "type": "reverse of the chlorination of the aromatic ring", "reaction_enthalpy_kj_per_mol": 124}
{"reaction": "O=[N+]([O-])c1cnc(O)c(Br)c1 + O → Oc1ncccc1Br + O[N+](=O)[O-]", "type": "reverse of the nitration of the aromatic ring with nitric acid", "reaction_enthalpy_kj_per_mol": 116}
{"reaction": "O=[N+]([O-])c1ccc(Br)c(O)n1 + O → Oc1ncccc1Br + O[N+](=O)[O-]", "type": "reverse of the nitration of the aromatic ring with nitric acid", "reaction_enthalpy_kj_per_mol": 115}
{"reaction": "O=[N+]([O-])c1ccnc(S)c1S + O → Sc1cccnc1S + O[N+](=O)[O-]", "type": "reverse of the nitration of the aromatic ring with nitric acid", "reaction_enthalpy_kj_per_mol": 101}
{"reaction": "O=[N+]([O-])c1ccc(S)c(S)n1 + O → Sc1cccnc1S + O[N+](=O)[O-]", "type": "reverse of the nitration of the aromatic ring with nitric acid", "reaction_enthalpy_kj_per_mol": 118}
{"reaction": "Sc1ccc(Cl)nc1S + Cl → Sc1cccnc1S + ClCl", "type": "reverse of the chlorination of the aromatic ring", "reaction_enthalpy_kj_per_mol": 126}
{"reaction": "Sc1nccc(Cl)c1S + Cl → Sc1cccnc1S + ClCl", "type": "reverse of the chlorination of the aromatic ring", "reaction_enthalpy_kj_per_mol": 119}
{"reaction": "Clc1ncncc1Br + Cl → Brc1cncnc1 + ClCl", "type": "reverse of the chlorination of the aromatic ring", "reaction_enthalpy_kj_per_mol": 121}
{"reaction": "Clc1cncnc1 + Br → Brc1cncnc1 + Cl", "type": "reverse of the exchange of bromine for chlorine", "reaction_enthalpy_kj_per_mol": -5}
{"reaction": "O=[N+]([O-])c1ncc(Br)cn1 + O → Brc1cncnc1 + O[N+](=O)[O-]", "type": "reverse of the nitration of the aromatic ring with nitric acid", "reaction_enthalpy_kj_per_mol": 96}
{"reaction": "O=[N+]([O-])c1ncncc1Br + O → Brc1cncnc1 + O[N+](=O)[O-]", "type": "reverse of the nitration of the aromatic ring with nitric acid", "reaction_enthalpy_kj_per_mol": 92}
{"reaction": "Clc1ncc(Br)cn1 + Cl → Brc1cncnc1 + ClCl", "type": "reverse of the chlorination of the aromatic ring", "reaction_enthalpy_kj_per_mol": 121}
{"reaction": "C#Cc1cnc(CCl)nc1 + Cl → C#Cc1cnc(C)nc1 + ClCl", "type": "reverse of the chlorination of a saturated carbon", "reaction_enthalpy_kj_per_mol": 104}
{"reaction": "C#Cc1cnc(C)nc1Cl + Cl → C#Cc1cnc(C)nc1 + ClCl", "type": "reverse of the chlorination of the aromatic ring", "reaction_enthalpy_kj_per_mol": 126}
{"reaction": "C#C + Cc1cnc(C)nc1 → C#Cc1cnc(C)nc1 + C", "type": "reverse of the exchange of groups with methane", "reaction_enthalpy_kj_per_mol": -30}
{"reaction": "C=Cc1cnc(C)nc1 → C#Cc1cnc(C)nc1 + [H][H]", "type": "reverse of the hydrogenation of the C#C bond to C=C", "reaction_enthalpy_kj_per_mol": 172}
{"reaction": "C#Cc1cnc(C)nc1[N+](=O)[O-] + O → C#Cc1cnc(C)nc1 + O[N+](=O)[O-]", "type": "reverse of the nitration of the aromatic ring with nitric acid", "reaction_enthalpy_kj_per_mol": 99}
{"reaction": "C#Cc1cnc(O)nc1[N+](=O)[O-] + O → C#Cc1cnc(O)nc1 + O[N+](=O)[O-]", "type": "reverse of the nitration of the aromatic ring with nitric acid", "reaction_enthalpy_kj_per_mol": 95}
{"reaction": "C=Cc1cnc(O)nc1 → C#Cc1cnc(O)nc1 + [H][H]", "type": "reverse of the hydrogenation of the C#C bond to C=C", "reaction_enthalpy_kj_per_mol": 172}
{"reaction": "C#C + Cc1cnc(O)nc1 → C#Cc1cnc(O)nc1 + C", "type": "reverse of the exchange of groups with methane", "reaction_enthalpy_kj_per_mol": -31}
{"reaction": "C#Cc1cnc(O)nc1Cl + Cl → C#Cc1cnc(O)nc1 + ClCl", "type": "reverse of the chlorination of the aromatic ring", "reaction_enthalpy_kj_per_mol": 124}